Proton affinities of C#CC=COOC, computed (isolated molecules, 298.15 K, ±1.8 kJ/mol)

ion formed: atom | proton affinity (kJ/mol)
C#CC=C[OH+]OC: O | 747